Computed bond dissociation enthalpies (gas phase, 298.15 K, ±2 kJ/mol)

C#Cc1cnccc1C(F)(F)F:

{"bond": "C-C", "radicals_formed": "C#Cc1[c]ccnc1 + F[C](F)F", "bond_dissociation_enthalpy_kj_per_mol": 451.1}
{"bond": "C-H", "radicals_formed": "C#Cc1cn[c]cc1C(F)(F)F + hydrogen atom ([H])", "bond_dissociation_enthalpy_kj_per_mol": 453.7}
{"bond": "C-H", "radicals_formed": "C#Cc1[c]nccc1C(F)(F)F + hydrogen atom ([H])", "bond_dissociation_enthalpy_kj_per_mol": 456.1}
{"bond": "C-H", "radicals_formed": "C#Cc1cnc[c]c1C(F)(F)F + hydrogen atom ([H])", "bond_dissociation_enthalpy_kj_per_mol": 480.2}
{"bond": "C-F", "radicals_formed": "C#Cc1cnccc1[C](F)F + fluorine atom ([F])", "bond_dissociation_enthalpy_kj_per_mol": 491.2}
{"bond": "C-H", "radicals_formed": "[C]#Cc1cnccc1C(F)(F)F + hydrogen atom ([H])", "bond_dissociation_enthalpy_kj_per_mol": 555.9}
{"bond": "C-C", "radicals_formed": "[C]#C + FC(F)(F)c1[c]cncc1", "bond_dissociation_enthalpy_kj_per_mol": 583.3}

C#Cc1cnccc1C(N)=O:

{"bond": "C-C", "radicals_formed": "C#Cc1[c]ccnc1 + N[C]=O", "bond_dissociation_enthalpy_kj_per_mol": 419.1}
{"bond": "C-N", "radicals_formed": "C#Cc1cnccc1[C]=O + amino radical ([NH2])", "bond_dissociation_enthalpy_kj_per_mol": 421.2}
{"bond": "C-H", "radicals_formed": "C#Cc1[c]nccc1C(N)=O + hydrogen atom ([H])", "bond_dissociation_enthalpy_kj_per_mol": 453.4}
{"bond": "C-H", "radicals_formed": "C#Cc1cn[c]cc1C(N)=O + hydrogen atom ([H])", "bond_dissociation_enthalpy_kj_per_mol": 454.3}
{"bond": "N-H", "radicals_formed": "C#Cc1cnccc1C([NH])=O + hydrogen atom ([H])", "bond_dissociation_enthalpy_kj_per_mol": 474.0}
{"bond": "C-H", "radicals_formed": "C#Cc1cnc[c]c1C(N)=O + hydrogen atom ([H])", "bond_dissociation_enthalpy_kj_per_mol": 484.8}
{"bond": "C-H", "radicals_formed": "[C]#Cc1cnccc1C(N)=O + hydrogen atom ([H])", "bond_dissociation_enthalpy_kj_per_mol": 547.6}
{"bond": "C-C", "radicals_formed": "[C]#C + NC(=O)c1[c]cncc1", "bond_dissociation_enthalpy_kj_per_mol": 577.4}

C#Cc1cnccc1C1CC1:

{"bond": "C-H", "radicals_formed": "C#Cc1cnccc1[C]1CC1 + hydrogen atom ([H])", "bond_dissociation_enthalpy_kj_per_mol": 410.3}
{"bond": "C-H", "radicals_formed": "C#Cc1cn[c]cc1C1CC1 + hydrogen atom ([H])", "bond_dissociation_enthalpy_kj_per_mol": 451.0}
{"bond": "C-H", "radicals_formed": "C#Cc1[c]nccc1C1CC1 + hydrogen atom ([H])", "bond_dissociation_enthalpy_kj_per_mol": 452.2}
{"bond": "C-H", "radicals_formed": "C#Cc1cnccc1C1[CH]C1 + hydrogen atom ([H])", "bond_dissociation_enthalpy_kj_per_mol": 454.0}
{"bond": "C-H", "radicals_formed": "C#Cc1cnc[c]c1C1CC1 + hydrogen atom ([H])", "bond_dissociation_enthalpy_kj_per_mol": 471.4}
{"bond": "C-C", "radicals_formed": "C#Cc1[c]ccnc1 + [CH]1CC1", "bond_dissociation_enthalpy_kj_per_mol": 480.3}
{"bond": "C-H", "radicals_formed": "[C]#Cc1cnccc1C1CC1 + hydrogen atom ([H])", "bond_dissociation_enthalpy_kj_per_mol": 545.1}
{"bond": "C-C", "radicals_formed": "[C]#C + [c]1cnccc1C1CC1", "bond_dissociation_enthalpy_kj_per_mol": 584.7}

C#Cc1cnccc1CC:

{"bond": "C-C", "radicals_formed": "C#Cc1cnccc1[CH2] + methyl radical ([CH3])", "bond_dissociation_enthalpy_kj_per_mol": 327.9}
{"bond": "C-H", "radicals_formed": "C#Cc1cnccc1[CH]C + hydrogen atom ([H])", "bond_dissociation_enthalpy_kj_per_mol": 366.9}
{"bond": "C-H", "radicals_formed": "C#Cc1cnccc1C[CH2] + hydrogen atom ([H])", "bond_dissociation_enthalpy_kj_per_mol": 427.8}
{"bond": "C-C", "radicals_formed": "C#Cc1[c]ccnc1 + ethyl radical ([CH2]C)", "bond_dissociation_enthalpy_kj_per_mol": 437.8}
{"bond": "C-H", "radicals_formed": "C#Cc1cn[c]cc1CC + hydrogen atom ([H])", "bond_dissociation_enthalpy_kj_per_mol": 450.4}
{"bond": "C-H", "radicals_formed": "C#Cc1[c]nccc1CC + hydrogen atom ([H])", "bond_dissociation_enthalpy_kj_per_mol": 452.5}
{"bond": "C-H", "radicals_formed": "C#Cc1cnc[c]c1CC + hydrogen atom ([H])", "bond_dissociation_enthalpy_kj_per_mol": 473.5}
{"bond": "C-H", "radicals_formed": "[C]#Cc1cnccc1CC + hydrogen atom ([H])", "bond_dissociation_enthalpy_kj_per_mol": 546.9}
{"bond": "C-C", "radicals_formed": "[C]#C + CCc1[c]cncc1", "bond_dissociation_enthalpy_kj_per_mol": 588.6}

C#Cc1cnccc1NC(C)=O:

{"bond": "C-N", "radicals_formed": "C#Cc1cnccc1[NH] + acetyl radical (C[C]=O)", "bond_dissociation_enthalpy_kj_per_mol": 365.3}
{"bond": "C-C", "radicals_formed": "C#Cc1cnccc1N[C]=O + methyl radical ([CH3])", "bond_dissociation_enthalpy_kj_per_mol": 372.6}
{"bond": "C-H", "radicals_formed": "C#Cc1cnccc1NC([CH2])=O + hydrogen atom ([H])", "bond_dissociation_enthalpy_kj_per_mol": 409.9}
{"bond": "N-H", "radicals_formed": "C#Cc1cnccc1[N]C(C)=O + hydrogen atom ([H])", "bond_dissociation_enthalpy_kj_per_mol": 432.2}
{"bond": "C-H", "radicals_formed": "C#Cc1cn[c]cc1NC(C)=O + hydrogen atom ([H])", "bond_dissociation_enthalpy_kj_per_mol": 451.8}
{"bond": "C-H", "radicals_formed": "C#Cc1[c]nccc1NC(C)=O + hydrogen atom ([H])", "bond_dissociation_enthalpy_kj_per_mol": 452.6}
{"bond": "C-H", "radicals_formed": "C#Cc1cnc[c]c1NC(C)=O + hydrogen atom ([H])", "bond_dissociation_enthalpy_kj_per_mol": 477.3}
{"bond": "C-N", "radicals_formed": "C#Cc1[c]ccnc1 + CC([NH])=O", "bond_dissociation_enthalpy_kj_per_mol": 477.6}
{"bond": "C-H", "radicals_formed": "[C]#Cc1cnccc1NC(C)=O + hydrogen atom ([H])", "bond_dissociation_enthalpy_kj_per_mol": 536.4}
{"bond": "C-C", "radicals_formed": "[C]#C + CC(=O)Nc1[c]cncc1", "bond_dissociation_enthalpy_kj_per_mol": 596.5}

C#Cc1cnccc1O:

{"bond": "O-H", "radicals_formed": "C#Cc1cnccc1[O] + hydrogen atom ([H])", "bond_dissociation_enthalpy_kj_per_mol": 400.6}
{"bond": "C-H", "radicals_formed": "C#Cc1cn[c]cc1O + hydrogen atom ([H])", "bond_dissociation_enthalpy_kj_per_mol": 451.8}
{"bond": "C-H", "radicals_formed": "C#Cc1[c]nccc1O + hydrogen atom ([H])", "bond_dissociation_enthalpy_kj_per_mol": 452.1}
{"bond": "C-H", "radicals_formed": "C#Cc1cnc[c]c1O + hydrogen atom ([H])", "bond_dissociation_enthalpy_kj_per_mol": 483.5}
{"bond": "C-O", "radicals_formed": "C#Cc1[c]ccnc1 + hydroxyl radical ([OH])", "bond_dissociation_enthalpy_kj_per_mol": 486.8}
{"bond": "C-H", "radicals_formed": "[C]#Cc1cnccc1O + hydrogen atom ([H])", "bond_dissociation_enthalpy_kj_per_mol": 538.9}
{"bond": "C-C", "radicals_formed": "[C]#C + Oc1[c]cncc1", "bond_dissociation_enthalpy_kj_per_mol": 598.2}

C#Cc1cnccc1S(C)(=O)=O:

{"bond": "C-S", "radicals_formed": "C#Cc1cnccc1[S](=O)=O + methyl radical ([CH3])", "bond_dissociation_enthalpy_kj_per_mol": 306.3}
{"bond": "C-S", "radicals_formed": "C#Cc1[c]ccnc1 + C[S](=O)=O", "bond_dissociation_enthalpy_kj_per_mol": 333.1}
{"bond": "C-H", "radicals_formed": "C#Cc1cnccc1S([CH2])(=O)=O + hydrogen atom ([H])", "bond_dissociation_enthalpy_kj_per_mol": 437.5}
{"bond": "C-H", "radicals_formed": "C#Cc1cn[c]cc1S(C)(=O)=O + hydrogen atom ([H])", "bond_dissociation_enthalpy_kj_per_mol": 453.7}
{"bond": "C-H", "radicals_formed": "C#Cc1[c]nccc1S(C)(=O)=O + hydrogen atom ([H])", "bond_dissociation_enthalpy_kj_per_mol": 455.0}
{"bond": "C-H", "radicals_formed": "C#Cc1cnc[c]c1S(C)(=O)=O + hydrogen atom ([H])", "bond_dissociation_enthalpy_kj_per_mol": 484.4}
{"bond": "C-H", "radicals_formed": "[C]#Cc1cnccc1S(C)(=O)=O + hydrogen atom ([H])", "bond_dissociation_enthalpy_kj_per_mol": 553.1}
{"bond": "C-C", "radicals_formed": "[C]#C + CS(=O)(=O)c1[c]cncc1", "bond_dissociation_enthalpy_kj_per_mol": 583.8}

C#Cc1cnccc1SC:

{"bond": "C-S", "radicals_formed": "C#Cc1cnccc1[S] + methyl radical ([CH3])", "bond_dissociation_enthalpy_kj_per_mol": 292.7}
{"bond": "C-S", "radicals_formed": "C#Cc1[c]ccnc1 + C[S]", "bond_dissociation_enthalpy_kj_per_mol": 359.8}
{"bond": "C-H", "radicals_formed": "C#Cc1cnccc1S[CH2] + hydrogen atom ([H])", "bond_dissociation_enthalpy_kj_per_mol": 397.6}
{"bond": "C-H", "radicals_formed": "C#Cc1cn[c]cc1SC + hydrogen atom ([H])", "bond_dissociation_enthalpy_kj_per_mol": 451.0}
{"bond": "C-H", "radicals_formed": "C#Cc1[c]nccc1SC + hydrogen atom ([H])", "bond_dissociation_enthalpy_kj_per_mol": 452.4}
{"bond": "C-H", "radicals_formed": "C#Cc1cnc[c]c1SC + hydrogen atom ([H])", "bond_dissociation_enthalpy_kj_per_mol": 476.9}
{"bond": "C-H", "radicals_formed": "[C]#Cc1cnccc1SC + hydrogen atom ([H])", "bond_dissociation_enthalpy_kj_per_mol": 543.2}
{"bond": "C-C", "radicals_formed": "[C]#C + CSc1[c]cncc1", "bond_dissociation_enthalpy_kj_per_mol": 574.2}